Calculated bonds broken and formed (gas phase, 298.15 K, bond dissociation enthalpies in kJ/mol, from a machine-learned potential, ±2 kJ/mol):

NCc1coc(-c2ccccc2)n1 + O -> OCc1coc(-c2ccccc2)n1 + N: ΔH 14 kJ/mol
  broken: C-N in NCc1coc(-c2ccccc2)n1 313, O-H in O 496
  formed: C-O in OCc1coc(-c2ccccc2)n1 346, N-H in N 449